Computed enthalpies of homolysis of CC(C)(C)c1cccc(Cc2ccccc2)n1 (isolated molecules, 298.15 K, ±0.6 kcal/mol):

bond	radicals formed	enthalpy of homolysis (kcal/mol)
C-H	CC(C)(C)c1cc[c]c(Cc2ccccc2)n1 + [H] (hydrogen atom)	113.1
C-H	CC(C)(C)c1cccc(Cc2cc[c]cc2)n1 + [H] (hydrogen atom)	112.7
C-H	CC(C)(C)c1cccc(Cc2c[c]ccc2)n1 + [H] (hydrogen atom)	112.4
C-H	CC(C)(C)c1cccc(Cc2[c]cccc2)n1 + [H] (hydrogen atom)	112.4
C-H	CC(C)(C)c1[c]ccc(Cc2ccccc2)n1 + [H] (hydrogen atom)	112.0
C-H	CC(C)(C)c1c[c]cc(Cc2ccccc2)n1 + [H] (hydrogen atom)	111.5
C-H	[CH2]C(C)(C)c1cccc(Cc2ccccc2)n1 + [H] (hydrogen atom)	102.3
C-C	C[C](C)C (tert-butyl radical) + [c]1cccc(Cc2ccccc2)n1	96.1
C-C	[CH2]c1cccc(C(C)(C)C)n1 + [c]1ccccc1 (phenyl radical)	92.3
C-C	CC(C)(C)c1ccc[c]n1 + [CH2]c1ccccc1 (benzyl radical)	86.8
C-H	CC(C)(C)c1cccc([CH]c2ccccc2)n1 + [H] (hydrogen atom)	81.8
C-C	[CH3] (methyl radical) + C[C](C)c1cccc(Cc2ccccc2)n1	76.3